Computed geometry (gas phase, Å, at the energy minimum)

25
C8H16Si
C 0.68 -0.39 1.35
C -1.46 0.94 1.02
C 0.04 1.01 1.31
H 2.29 -0.53 -0.08
C -1.73 0.07 -0.22
H -1.10 1.33 -1.86
H 0.21 1.55 2.24
H -0.50 -2.76 -0.81
H 1.78 1.91 0.35
C -0.79 0.39 -1.38
H 1.65 -3.34 0.06
H -1.62 -0.98 0.05
H -2.77 0.19 -0.54
H 1.30 0.74 -1.79
H 1.46 -2.46 -2.16
H -1.84 1.95 0.86
H -0.04 -1.14 1.68
C 1.20 -0.65 -0.10
Si 0.93 -2.37 -0.78
H -0.87 -0.39 -2.14
H 0.24 2.59 -0.20
C 0.66 0.55 -0.92
H -1.99 0.53 1.88
C 0.74 1.67 0.12
H 1.51 -0.42 2.05

Structure: [SiH3][C@@H]1C[C@@H]2CCC[C@H]1C2